## Computed conformers (isolated molecules, atoms numbered as in the SMILES, hydrogens last, ±0.1 kcal/mol)

### C=C[C@H]1CCCN1

conformer: shape | ΔE (kcal/mol)
1: C1-C2-C3-C4 121° | 0.00
2: C1-C2-C3-C4 -111° | 0.82
3: C1-C2-C3-C4 126° | 1.02
4: C1-C2-C3-C4 -116° | 1.83
5: C1-C2-C3-C4 8° | 1.86

### C[C@H]1c2c(cccc2[Si](C)(C)CO[C@H](C#N)P(C)C)C[C@H]1C(F)F

1: C7-C8-Si9-C10 -76°; C8-Si9-C12-O13 55°; Si9-C12-O13-C14 -175°; C12-O13-C14-C15 -69°; O13-C14-P17-C18 -50° | 0.00
2: C7-C8-Si9-C10 -5°; C8-Si9-C12-O13 -72°; Si9-C12-O13-C14 66°; C12-O13-C14-C15 -169°; O13-C14-P17-C18 -179° | 0.01
3: C7-C8-Si9-C10 173°; C8-Si9-C12-O13 -61°; Si9-C12-O13-C14 178°; C12-O13-C14-C15 -64°; O13-C14-P17-C18 54° | 1.23
4: C7-C8-Si9-C10 -74°; C8-Si9-C12-O13 -175°; Si9-C12-O13-C14 -174°; C12-O13-C14-C15 -156°; O13-C14-P17-C18 177° | 1.59
5: C7-C8-Si9-C10 -68°; C8-Si9-C12-O13 73°; Si9-C12-O13-C14 -79°; C12-O13-C14-C15 -67°; O13-C14-P17-C18 72° | 1.89